Calculated reaction enthalpies from bond strengths (gas phase, 298.15 K, bond dissociation enthalpies in kJ/mol, from a machine-learned potential, ±1.8 kJ/mol):

CC=C=CF + N → CC=C=CN + F; broken C-F in CC=C=CF 409.3, N-H in N 448.6; formed C-N in CC=C=CN 321.1, F-H in F 570.3; ΔH 857.9 - 891.4 = -33.5 kJ/mol